**Heats of reaction (computed, isolated molecules, 298.15 K, machine-learned potential, ±3 kJ/mol)**

reaction                                                                             type                                             heat of reaction (kJ/mol)
C=CCOC(=O)OCSC + [H][H] = CCCOC(=O)OCSC                                              hydrogenation of the C=C bond                    -129.3
C=CCOC(=O)OCSC + Br = CSCOC(=O)OCCCBr                                                addition of hydrogen bromide to the C=C bond     -73.5
C=CCOC(=O)OCSC + C = C=CC + COC(=O)OCSC                                              exchange of groups with methane                  19.2
C=CCOC(=O)OCSC + ClCl = C=CCOC(=O)OCSCCl + Cl                                        chlorination of a saturated carbon               -108.7
C=CCOC(=O)OCSC + O = C=CCO + CSCOC(=O)O                                              hydrolysis of the C(=O)-O bond                   19.5
C=CCOC(=O)OCSC + Cl = CSCOC(=O)OCC(C)Cl                                              addition of hydrogen chloride to the C=C bond    -71.4
C=CCOC(=O)OCSC + Br = CSCOC(=O)OCC(C)Br                                              addition of hydrogen bromide to the C=C bond     -80.1
C=CCOC(=O)OCSC + O = CSCOC(=O)OCC(C)O                                                addition of water to the C=C bond                -58.4
C#Cc1cc(OC)cc(C(N)=O)c1 + O[N+](=O)[O-] = C#Cc1cc(C(N)=O)cc(OC)c1[N+](=O)[O-] + O    nitration of the aromatic ring with nitric acid  -92.0
C#Cc1cc(OC)cc(C(N)=O)c1 + O[N+](=O)[O-] = C#Cc1cc(OC)c([N+](=O)[O-])c(C(N)=O)c1 + O  nitration of the aromatic ring with nitric acid  -90.1
C#Cc1cc(OC)cc(C(N)=O)c1 + ClCl = C#Cc1cc(OC)cc(C(N)=O)c1Cl + Cl                      chlorination of the aromatic ring                -105.2
C#Cc1cc(OC)cc(C(N)=O)c1 + [H][H] = C=Cc1cc(OC)cc(C(N)=O)c1                           hydrogenation of the C#C bond to C=C             -172.1
C#Cc1cc(OC)cc(C(N)=O)c1 + C = C#Cc1cc(C)cc(OC)c1 + NC=O                              exchange of groups with methane                  34.6
C#Cc1cc(OC)cc(C(N)=O)c1 + ClCl = C#Cc1cc(C(N)=O)cc(OC)c1Cl + Cl                      chlorination of the aromatic ring                -110.9
C#Cc1cc(OC)cc(C(N)=O)c1 + O = C#Cc1cc(OC)cc(C(=O)O)c1 + N                            hydrolysis of the C(=O)-N bond                   1.4
C#Cc1cc(OC)cc(C(N)=O)c1 + C = C#C + COc1cc(C)cc(C(N)=O)c1                            exchange of groups with methane                  31.7
C#CC(C)(C)CCO + C = C#CC(C)(C)CC + CO                                                exchange of groups with methane                  24.0
C#CC(C)(C)CCO + ClCl = C#CC(C)(CCl)CCO + Cl                                          chlorination of a saturated carbon               -116.5
C#CC(C)(C)CCO + C = C#CC + CC(C)CCO                                                  exchange of groups with methane                  18.5
C#CC(C)(C)CCO = C#CC(C)(C)CC=O + [H][H]                                              loss of hydrogen from the alcohol                73.5
C#CC(C)(C)CCO + [H][H] = C=CC(C)(C)CCO                                               hydrogenation of the C#C bond to C=C             -163.1
C#CC(C)(C)CCO = C#CC(C)(C)C=C + O                                                    loss of water                                    38.0
C#CC(C)(C)CCO + ClCl = C#CC(C)(C)C(Cl)CO + Cl                                        chlorination of a saturated carbon               -128.5
CC(=O)NN1CCOC(C(F)(F)F)C1 + ClCl = CC(=O)NN1CC(C(F)(F)F)OCC1Cl + Cl                  chlorination of a saturated carbon               -136.3
CC(=O)NN1CCOC(C(F)(F)F)C1 + ClCl = CC(=O)NN1CC(Cl)OC(C(F)(F)F)C1 + Cl                chlorination of a saturated carbon               -133.5
CC(=O)NN1CCOC(C(F)(F)F)C1 + O = CC(=O)O + NN1CCOC(C(F)(F)F)C1                        hydrolysis of the C(=O)-N bond                   10.5
CC(=O)NN1CCOC(C(F)(F)F)C1 + C = CC + O=CNN1CCOC(C(F)(F)F)C1                          exchange of groups with methane                  36.0
C#Cc1ccc(NC(C)=O)o1 + O[N+](=O)[O-] = C#Cc1oc(NC(C)=O)cc1[N+](=O)[O-] + O            nitration of the aromatic ring with nitric acid  -103.7
C#Cc1ccc(NC(C)=O)o1 + [H][H] = C=Cc1ccc(NC(C)=O)o1                                   hydrogenation of the C#C bond to C=C             -184.6
C#Cc1ccc(NC(C)=O)o1 + ClCl = C#Cc1oc(NC(C)=O)cc1Cl + Cl                              chlorination of the aromatic ring                -109.5
C#Cc1ccc(NC(C)=O)o1 + ClCl = C#Cc1ccc(NC(=O)CCl)o1 + Cl                              chlorination of a saturated carbon               -110.3
C#Cc1ccc(NC(C)=O)o1 + C = C#C + CC(=O)Nc1ccc(C)o1                                    exchange of groups with methane                  24.8
C#Cc1ccc(NC(C)=O)o1 + C = C#Cc1ccc(NC=O)o1 + CC                                      exchange of groups with methane                  38.2
C#Cc1ccc(NC(C)=O)o1 + O = C#Cc1ccc(N)o1 + CC(=O)O                                    hydrolysis of the C(=O)-N bond                   7.4
C#Cc1ccc(NC(C)=O)o1 + O[N+](=O)[O-] = C#Cc1cc([N+](=O)[O-])c(NC(C)=O)o1 + O          nitration of the aromatic ring with nitric acid  -114.8